# Bond dissociation enthalpy by substituent (calculated, isolated molecules, 298.15 K, ±0.5 kcal/mol)

| substituent | molecule | product | bond dissociation enthalpy (kcal/mol) |
| --- | --- | --- | --- |
| acetyl | CC(=O)C1C=C(F)C1 | CC(=O)[C]1C=C(F)C1 + [H] | 85.4 |
| methylthio | CSC1C=C(F)C1 | CS[C]1C=C(F)C1 + [H] | 90.0 |
| methoxy | COC1C=C(F)C1 | CO[C]1C=C(F)C1 + [H] | 91.3 |
| trimethylsilyl | C[Si](C)(C)C1C=C(F)C1 | C[Si](C)(C)[C]1C=C(F)C1 + [H] | 88.6 |
| H | FC1=CCC1 | FC1=C[CH]C1 + [H] | 94.4 |

| substituent | molecule | product | bond dissociation enthalpy (kcal/mol) |
| --- | --- | --- | --- |
| methoxy | COCNCC(C)C | [CH2]OC + CC(C)C[NH] | 83.6 |
| ethynyl | C#CCNCC(C)C | C#C[CH2] + CC(C)C[NH] | 70.3 |
| hydroxymethyl | CC(C)CNCCO | CC(C)C[NH] + [CH2]CO | 84.3 |
| phenyl | CC(C)CNCc1ccccc1 | CC(C)C[NH] + [CH2]c1ccccc1 | 70.2 |
| methoxycarbonyl | COC(=O)CNCC(C)C | [CH2]C(=O)OC + CC(C)C[NH] | 78.6 |

| substituent | molecule | product | bond dissociation enthalpy (kcal/mol) |
| --- | --- | --- | --- |
| methyl | C#CC(C)NC(=O)c1ccccc1 | C#CC(C)NC(=O)c1[c]cccc1 + [H] | 110.8 |
| H | C#CCNC(=O)c1ccccc1 | C#CCNC(=O)c1[c]cccc1 + [H] | 110.9 |
| trifluoromethyl | C#CC(NC(=O)c1ccccc1)C(F)(F)F | C#CC(NC(=O)c1[c]cccc1)C(F)(F)F + [H] | 111.0 |
| fluoro | C#CC(F)NC(=O)c1ccccc1 | C#CC(F)NC(=O)c1[c]cccc1 + [H] | 110.9 |
| carbamoyl | C#CC(NC(=O)c1ccccc1)C(N)=O | C#CC(NC(=O)c1[c]cccc1)C(N)=O + [H] | 111.5 |